Computed binding of pairs of molecules (isolated molecules, best geometry found, against the relaxed molecules far apart, ±0.004 eV)

pair: binding energy (eV) | closest contact
- C=CF with acetone, CC(C)=O: 0.162 | H···O 2.41 Å
- FC/C=C/Br with c1cnc[nH]1: 0.268 | H···N 2.57 Å
- C/C(CN)=N/O with furan, c1ccoc1: 0.246 | H···O 1.94 Å